Reaction energies, calculated (isolated molecules, 298.15 K, ±0.4 to 0.8 kcal/mol):

| reaction | type | ΔH (kcal/mol) | Gibbs energy of reaction (kcal/mol) |
| --- | --- | --- | --- |
| N#Cc1ccc(C2CC2C2CO2)cc1 + C (methane) → C#N (hydrogen cyanide) + Cc1ccc(C2CC2C2CO2)cc1 | exchange of groups with methane | 8.6 | 7.6 |
| N#Cc1ccc(C2CC2CO)cc1 → N#Cc1ccc(C2CC2C=O)cc1 + [H][H] (hydrogen) | loss of hydrogen from the alcohol | 16.1 | 7.2 |
| NC(=O)C1CC1 (carbamoylcyclopropane) + ClCl (chlorine) → NC(=O)C1CC1Cl + Cl (hydrogen chloride) | chlorination of a saturated carbon | -27.7 | -27.3 |
| NC(=O)C1CC1C(=O)O + CN (methylamine) → CNC(=O)C1CC1C(N)=O + O (water) | condensation of the acid with methylamine | -7.4 | -6.8 |
| NC(=O)C1CC1C(F)(F)F + ClCl (chlorine) → NC(=O)C1(Cl)CC1C(F)(F)F + Cl (hydrogen chloride) | chlorination of a saturated carbon | -24.5 | -23.2 |
| NC1CC1C(=O)O + CN (methylamine) → CNC(=O)C1CC1N + O (water) | condensation of the acid with methylamine | -5.4 | -4.2 |
| NC1CC1Cl → NC1=CC1 + Cl (hydrogen chloride) | loss of hydrogen chloride | 32.5 | 21.5 |
| NCC1CC1C(N)=O + C (methane) → CC1CC1C(N)=O + CN (methylamine) | exchange of groups with methane | 4.7 | 2.9 |
| NCC1CC1c1ccc(N)cc1 + ClCl (chlorine) → NCC1CC1c1ccc(N)cc1Cl + Cl (hydrogen chloride) | chlorination of the aromatic ring | -29.9 | -29.3 |
| Nc1ccc(C2CC2)cc1 ((4-aminophenyl)cyclopropane) + O[N+](=O)[O-] (nitric acid) → Nc1ccc(C2CC2)cc1[N+](=O)[O-] + O (water) | nitration of the aromatic ring with nitric acid | -32.9 | -31.1 |
| O=C(O)C1CC1 (carboxycyclopropane) + [H][H] (hydrogen) → CCCC(=O)O | opening of the three-membered ring with hydrogen | -34.4 | -26.7 |
| O=C(O)C1CC1F → FC1CC1 (fluorocyclopropane) + O=C=O (carbon dioxide) | loss of carbon dioxide | -3.8 | -14.3 |